Isomers, calculated (isolated molecules, 298.15 K, machine-learned potential, ±0.2 kcal/mol)

C7H16B2O5:

{"isomer": "OCC[C@@H]1CC[C@@H](B(O)O)[C@H]1B(O)O", "delta_h_relative_to_the_lowest_isomer_listed_kcal_per_mol": 6.3}
{"isomer": "OCC[C@@H]1CC[C@@H](B(O)O)[C@@H]1B(O)O", "delta_h_relative_to_the_lowest_isomer_listed_kcal_per_mol": 4.5}
{"isomer": "OCC[C@@H]1CC[C@H](B(O)O)[C@@H]1B(O)O", "delta_h_relative_to_the_lowest_isomer_listed_kcal_per_mol": 4.1}
{"isomer": "OCC[C@@H]1CC[C@H](B(O)O)[C@H]1B(O)O", "delta_h_relative_to_the_lowest_isomer_listed_kcal_per_mol": 0.0}

C7H10OS2:

{"isomer": "C=C/C=C(/SC)C(=O)SC", "delta_h_relative_to_the_lowest_isomer_listed_kcal_per_mol": 1.7}
{"isomer": "C=C/C=C(\\SC)C(=O)SC", "delta_h_relative_to_the_lowest_isomer_listed_kcal_per_mol": 0.0}

C13H25N:

{"isomer": "CC(C)[C@@H]1CCC[C@H]2CCCCN[C@@H]21", "delta_h_relative_to_the_lowest_isomer_listed_kcal_per_mol": 2.5}
{"isomer": "CC(C)[C@@H]1CCC[C@H]2CCCCN[C@H]21", "delta_h_relative_to_the_lowest_isomer_listed_kcal_per_mol": 1.4}
{"isomer": "CC(C)[C@@H]1CCC[C@@H]2CCCCN[C@@H]21", "delta_h_relative_to_the_lowest_isomer_listed_kcal_per_mol": 0.5}
{"isomer": "CC(C)[C@@H]1CCC[C@@H]2CCCCN[C@H]21", "delta_h_relative_to_the_lowest_isomer_listed_kcal_per_mol": 0.0}